**Computed bonds broken and formed (isolated molecules, 298.15 K, bond dissociation enthalpies in kcal/mol, ±0.5 kcal/mol)**

C#CCOC(=O)C(O)C(F)(F)F + ammonia (N) -> aminoacetylene (C#CN) + COC(=O)C(O)C(F)(F)F
Broken: C-C in C#CCOC(=O)C(O)C(F)(F)F 121.6, N-H in ammonia (N) 107.2
Formed: C-N in aminoacetylene (C#CN) 120.8, C-H in COC(=O)C(O)C(F)(F)F 100.6
ΔH = 228.8 - 221.4 = 7.4 kcal/mol

C#CCOC(=O)C(O)C=C + chloromethane (CCl) -> propyne (C#CC) + C=CC(O)C(=O)OCCl
Broken: C-C in C#CCOC(=O)C(O)C=C 121.4, C-Cl in chloromethane (CCl) 83.6
Formed: C-C in propyne (C#CC) 126.2, C-Cl in C=CC(O)C(=O)OCCl 81.5
ΔH = 205.0 - 207.7 = -2.7 kcal/mol

C#CCOC(=O)C(O)C=O + hydrogen chloride (Cl) -> C#CCOC(=O)C(O)Cl + formaldehyde (C=O)
Broken: C-C in C#CCOC(=O)C(O)C=O 65.6, Cl-H in hydrogen chloride (Cl) 103.0
Formed: C-Cl in C#CCOC(=O)C(O)Cl 69.0, C-H in formaldehyde (C=O) 88.1
ΔH = 168.6 - 157.1 = 11.5 kcal/mol